# Bond dissociation enthalpies, computed (gas phase, 298.15 K, from a machine-learned potential, ±2 kJ/mol)

## N#CC=NC(=O)CCC#N

bond: radicals formed; bond dissociation enthalpy (kJ/mol)
C-C: [CH2]CC(=O)N=CC#N + [C]#N; 500
C-C: [C]#N + [CH]=NC(=O)CCC#N; 475
C-H: N#C[C]=NC(=O)CCC#N + [H]; 409
C-H: N#C[CH]CC(=O)N=CC#N + [H]; 395
C-H: N#CC=NC(=O)[CH]CC#N + [H]; 394
C-N: [N]=CC#N + N#CCC[C]=O; 326
C-C: [CH2]C(=O)N=CC#N + [CH2]C#N; 321
C-C: N#CC=N[C]=O + [CH2]CC#N; 268

## N#CC=NC(=O)CCCO

C-C: [C]#N + [CH]=NC(=O)CCCO; 481
O-H: N#CC=NC(=O)CCC[O] + [H]; 442
C-H: N#CC=NC(=O)C[CH]CO + [H]; 420
C-H: N#C[C]=NC(=O)CCCO + [H]; 412
C-O: [CH2]CCC(=O)N=CC#N + [OH]; 401
C-H: N#CC=NC(=O)CC[CH]O + [H]; 400
C-H: N#CC=NC(=O)[CH]CCO + [H]; 387
C-C: [CH2]CC(=O)N=CC#N + [CH2]O; 369
C-C: [CH2]C(=O)N=CC#N + [CH2]CO; 362
C-N: [N]=CC#N + O=[C]CCCO; 331
C-C: N#CC=N[C]=O + [CH2]CCO; 278

## N#CCC=NC(=O)CC#N

C-C: [CH2]C(=O)N=CCC#N + [C]#N; 467
C-C: [C]#N + [CH2]C=NC(=O)CC#N; 442
C-H: N#CC[C]=NC(=O)CC#N + [H]; 420
C-H: N#C[CH]C(=O)N=CCC#N + [H]; 378
C-H: N#C[CH]C=NC(=O)CC#N + [H]; 363
C-C: [CH2]C#N + [CH]=NC(=O)CC#N; 347
C-N: [N]=CCC#N + N#CC[C]=O; 328
C-C: N#CCC=N[C]=O + [CH2]C#N; 260

## N#CCCC(=O)N=CC(F)F

C-C: [C]#N + [CH2]CC(=O)N=CC(F)F; 501
C-F: N#CCCC(=O)N=C[CH]F + [F]; 437
C-H: N#CCCC(=O)N=[C]C(F)F + [H]; 422
C-H: N#CC[CH]C(=O)N=CC(F)F + [H]; 395
C-H: N#C[CH]CC(=O)N=CC(F)F + [H]; 391
C-C: [CH]=NC(=O)CCC#N + F[CH]F; 381
C-H: N#CCCC(=O)N=C[C](F)F + [H]; 373
C-C: [CH2]C#N + [CH2]C(=O)N=CC(F)F; 323
C-N: N#CCC[C]=O + [N]=CC(F)F; 323
C-C: [CH2]CC#N + O=[C]N=CC(F)F; 297